Computed bond lengths and angles (isolated molecules, atoms numbered as in the SMILES, hydrogens last)

NCS(=O)(=O)[C@]1(O)[C@@H](C(N)=O)[C@H](C(N)=O)[C@H]1OC(F)(F)F

bond,length (Å)
N1-C2,1.429
C2-S3,1.807
S3=O4,1.436
S3=O5,1.441
S3-C6,1.812
C6-O7,1.383
C6-C8,1.548
C8-C9,1.510
C9-N10,1.340
C9=O11,1.227
C8-C12,1.547
C12-C13,1.508
C13-N14,1.346
C13=O15,1.223
C12-C16,1.532
C16-O17,1.420
O17-C18,1.339
C18-F19,1.334
C18-F20,1.349
C18-F21,1.314
C16-C6,1.549

angle,value (degrees)
N1-C2-S3,115.8
C2-S3-O4,108.4
C2-S3-O5,108.7
C2-S3-C6,105.0
O4-S3-O5,120.2
O4-S3-C6,107.0
O5-S3-C6,106.5
S3-C6-O7,111.2
S3-C6-C8,112.3
S3-C6-C16,115.5
O7-C6-C8,115.1
O7-C6-C16,113.2
C8-C6-C16,87.8
C6-C8-C9,117.6

NCS(=O)(=O)[C@]1(O)[C@@H](C(N)=O)[C@@H](C(N)=O)[C@H]1OC(F)(F)F

bond,length (Å)
N1-C2,1.434
C2-S3,1.802
S3=O4,1.443
S3=O5,1.439
S3-C6,1.796
C6-O7,1.379
C6-C8,1.560
C8-C9,1.514
C9-N10,1.343
C9=O11,1.219
C8-C12,1.551
C12-C13,1.516
C13-N14,1.345
C13=O15,1.226
C12-C16,1.554
C16-O17,1.414
O17-C18,1.344
C18-F19,1.338
C18-F20,1.336
C18-F21,1.316
C16-C6,1.543

angle,value (degrees)
N1-C2-S3,110.8
C2-S3-O4,108.7
C2-S3-O5,108.5
C2-S3-C6,105.4
O4-S3-O5,118.8
O4-S3-C6,106.8
O5-S3-C6,107.7
S3-C6-O7,105.9
S3-C6-C8,112.9
S3-C6-C16,116.7
O7-C6-C8,117.9
O7-C6-C16,116.8
C8-C6-C16,86.4
C6-C8-C9,121.1

NCS(=O)(=O)[C@]1(O)[C@@H](OC(F)(F)F)[C@H](C(N)=O)[C@@H]1C(N)=O

bond,length (Å)
N1-C2,1.415
C2-S3,1.839
S3=O4,1.447
S3=O5,1.444
S3-C6,1.823
C6-O7,1.384
C6-C8,1.563
C8-O9,1.418
O9-C10,1.348
C10-F11,1.337
C10-F12,1.317
C10-F13,1.332
C8-C14,1.541
C14-C15,1.516
C15-N16,1.347
C15=O17,1.224
C14-C18,1.567
C18-C19,1.511
C19-N20,1.344
C19=O21,1.222
C18-C6,1.539

angle,value (degrees)
N1-C2-S3,115.6
C2-S3-O4,109.7
C2-S3-O5,107.0
C2-S3-C6,111.8
O4-S3-O5,118.9
O4-S3-C6,107.7
O5-S3-C6,101.4
S3-C6-O7,108.3
S3-C6-C8,106.0
S3-C6-C18,122.5
O7-C6-C8,117.4
O7-C6-C18,112.4
C8-C6-C18,89.5
C6-C8-O9,109.5

NCS(=O)(=O)[C@H]1CCC[C@@H](S)C1

bond,length (Å)
N1-C2,1.437
C2-S3,1.804
S3=O4,1.439
S3=O5,1.439
S3-C6,1.787
C6-C7,1.529
C7-C8,1.525
C8-C9,1.525
C9-C10,1.524
C10-S11,1.818
C10-C12,1.525
C12-C6,1.528

angle,value (degrees)
N1-C2-S3,110.6
C2-S3-O4,107.6
C2-S3-O5,106.5
C2-S3-C6,106.0
O4-S3-O5,119.4
O4-S3-C6,108.7
O5-S3-C6,107.8
S3-C6-C7,107.9
S3-C6-C12,111.7
C7-C6-C12,111.5
C6-C7-C8,110.1
C7-C8-C9,111.6
C8-C9-C10,110.6
C9-C10-S11,107.7